**Tautomeric equilibria, calculated (isolated molecules, 298.15 K, ±1.5 kJ/mol)**

tautomer A,tautomer B,ΔH (A to B) (kJ/mol),ΔG (A to B) (kJ/mol),B at equilibrium (%)
OCc1cc(F)[nH]n1,OCc1cc(F)n[nH]1,-13,-12,>99
CC(O)=CC(O)C=O,CC(=O)CC(=O)CO,-42,-45,>99
C=C(O)CC(O)C=O,CC(=O)CC(=O)CO,-55,-58,>99
CC(O)=CC(O)=CO,CC(=O)CC(=O)CO,-53,-53,>99
C=C(O)C=C(O)CO,CC(=O)CC(=O)CO,-70,-72,>99
CC(O)=NCC=CN,CC(=O)NCC=CN,-65,-69,>99
C=C(O)NCCC=N,CC(=O)NCC=CN,-100,-107,>99
CC(O)=NCCC=N,CC(=O)NCC=CN,-63,-61,>99
CC(=O)NCCC=N,CC(=O)NCC=CN,4,6,10